Computed reaction thermochemistry (gas phase, 298.15 K, ±0.03 eV)

{"reaction": "COC1CCC(CO)C(Cl)C1 + Cl (hydrogen chloride) = COC1CCC(CO)CC1 + ClCl (chlorine)", "type": "reverse of the chlorination of a saturated carbon", "heat_of_reaction_ev": 1.360}
{"reaction": "C=C1CCC(OC)CC1 + O (water) = COC1CCC(CO)CC1", "type": "reverse of the loss of water", "heat_of_reaction_ev": -0.292}
{"reaction": "CO (methanol) + COC1CCC(C)CC1 = COC1CCC(CO)CC1 + C (methane)", "type": "reverse of the exchange of groups with methane", "heat_of_reaction_ev": -0.227}
{"reaction": "COC1CCC(C=O)CC1 + [H][H] (hydrogen) = COC1CCC(CO)CC1", "type": "reverse of the loss of hydrogen from the alcohol", "heat_of_reaction_ev": -0.730}
{"reaction": "COC1CCC(Cl)(CO)CC1 + Cl (hydrogen chloride) = COC1CCC(CO)CC1 + ClCl (chlorine)", "type": "reverse of the chlorination of a saturated carbon", "heat_of_reaction_ev": 1.519}